# Enthalpies of isomers of C12H11NO5, calculated (isolated molecules, 298.15 K, ±1.2 kJ/mol)

| isomer | relative enthalpy (kJ/mol) |
| --- | --- |
| O=C(O)C[C@H]1C(=O)NC(=O)[C@@H]1Oc1ccccc1 | 0.0 |
| O=C(O)C[C@H]1C(=O)NC(=O)[C@H]1Oc1ccccc1 | 3.6 |